## Proton affinities (calculated, gas phase, 298.15 K, machine-learned potential, ±0.02 eV)

### COc1ccc(S(C)(=O)=O)o1

ion formed: atom, proton affinity (eV)
- COc1ccc(S(C)(=O)=[OH+])o1: O, 8.676
- C[OH+]c1ccc(S(C)(=O)=O)o1: O, 7.388

### COc1ccc(S)o1

- COc1ccc([SH2+])o1: S, 8.182
- C[OH+]c1ccc(S)o1: O, 7.671

### COc1ccc(SC)o1

- COc1ccc([SH+]C)o1: S, 8.728
- C[OH+]c1ccc(SC)o1: O, 7.772